## Calculated vibrations (isolated molecules, harmonic)

### COC[C@H]1C[C@@H]1C(C)=O, C7H12O2

Harmonic vibrations (cm^-1): 53, 69, 84, 126, 146, 199, 217, 237, 326, 369, 385, 575, 599, 614, 791, 800, 886, 906, 956, 979, 1016, 1054, 1075, 1099, 1108, 1124, 1151, 1170, 1190, 1203, 1237, 1242, 1280, 1356, 1395, 1420, 1446, 1473, 1483, 1485, 1500, 1501, 1513, 1529, 1757, 2973, 2997, 3006, 3041, 3053, 3110, 3142, 3153, 3164, 3172, 3198, 3256
Zero-point energy: 475 kJ/mol
Entropy at 298.15 K (vibrations below 60 cm^-1 counted as 60): 420.6 J/(mol K)
Rotational constants (GHz): 3.726, 0.786, 0.722

### COC[C@H]1C[C@H]1C(F)F, C6H10F2O

Harmonic vibrations (cm^-1): 41, 80, 96, 133, 199, 231, 245, 338, 386, 410, 492, 588, 640, 796, 854, 879, 940, 988, 1049, 1073, 1085, 1097, 1119, 1123, 1145, 1170, 1190, 1206, 1233, 1252, 1288, 1340, 1390, 1421, 1433, 1473, 1484, 1501, 1512, 1519, 1529, 2981, 3002, 3016, 3060, 3143, 3154, 3157, 3167, 3181, 3249
Zero-point energy: 413 kJ/mol
Entropy at 298.15 K (vibrations below 60 cm^-1 counted as 60): 404.9 J/(mol K)
Rotational constants (GHz): 2.273, 1.139, 0.923

### COC[C@H]1C[C@@H]1C(F)F, C6H10F2O

Harmonic vibrations (cm^-1): 65, 72, 88, 136, 190, 219, 236, 338, 362, 444, 528, 588, 689, 807, 822, 886, 960, 1007, 1023, 1068, 1093, 1106, 1115, 1127, 1151, 1171, 1185, 1191, 1240, 1242, 1282, 1349, 1390, 1412, 1424, 1459, 1483, 1500, 1513, 1522, 1530, 2976, 2998, 3010, 3054, 3095, 3142, 3156, 3182, 3197, 3254
Zero-point energy: 413 kJ/mol
Entropy at 298.15 K (vibrations below 60 cm^-1 counted as 60): 406.7 J/(mol K)
Rotational constants (GHz): 3.572, 0.788, 0.724